Computed bonds broken and formed (gas phase, 298.15 K, bond dissociation enthalpies in kcal/mol, ±0.5 kcal/mol)

CC(C)CC(=O)C=CCS + N → NCS + C=CC(=O)CC(C)C
Broken: C-C in CC(C)CC(=O)C=CCS 95.0, N-H in N 107.2
Formed: C-N in NCS 81.1, C-H in C=CC(=O)CC(C)C 110.4
ΔH = 202.2 - 191.5 = 10.7 kcal/mol